## Bond lengths and angles, calculated (isolated molecules, atoms numbered as in the SMILES, hydrogens last)

### C#CC[C@H](O)CC(=O)COC(F)(F)F

bond: length (Å)
C1#C2: 1.205
C2-C3: 1.460
C3-C4: 1.524
C4-O5: 1.415
C4-C6: 1.520
C6-C7: 1.501
C7=O8: 1.213
C7-C9: 1.516
C9-O10: 1.429
O10-C11: 1.341
C11-F12: 1.317
C11-F13: 1.337
C11-F14: 1.336

angle: value (degrees)
C1-C2-C3: 178.2
C2-C3-C4: 112.4
C3-C4-O5: 105.9
C3-C4-C6: 111.5
O5-C4-C6: 111.3
C4-C6-C7: 112.2
C6-C7-O8: 123.4
C6-C7-C9: 119.0
O8-C7-C9: 117.5
C7-C9-O10: 109.8
C9-O10-C11: 114.8
O10-C11-F12: 108.3
O10-C11-F13: 112.2
O10-C11-F14: 112.3

### CP(C)[C@]12CCCC[C@]1(S(=O)(=O)CC(F)(F)F)CO[C@H]2C(N)=O

bond: length (Å)
C1-P2: 1.843
P2-C3: 1.838
P2-C4: 1.945
C4-C5: 1.531
C5-C6: 1.537
C6-C7: 1.536
C7-C8: 1.538
C8-C9: 1.531
C9-S10: 1.856
S10=O11: 1.432
S10=O12: 1.432
S10-C13: 1.808
C13-C14: 1.511
C14-F15: 1.338
C14-F16: 1.341
C14-F17: 1.328
C9-C18: 1.526
C18-O19: 1.429
O19-C20: 1.431
C20-C21: 1.530
C21-N22: 1.351
C21=O23: 1.217
C9-C4: 1.562
C20-C4: 1.529

angle: value (degrees)
C1-P2-C3: 96.9
C1-P2-C4: 107.1
C3-P2-C4: 98.4
P2-C4-C5: 105.6
P2-C4-C9: 109.2
P2-C4-C20: 106.7
C5-C4-C9: 110.7
C5-C4-C20: 121.8
C9-C4-C20: 102.5
C4-C5-C6: 109.6
C5-C6-C7: 114.6
C6-C7-C8: 114.3
C7-C8-C9: 111.2
C8-C9-S10: 108.1

### CP(C)[C@]12CCCC[C@]1(S(=O)(=O)CC(F)(F)F)CO[C@@H]2C(N)=O

bond: length (Å)
C1-P2: 1.837
P2-C3: 1.844
P2-C4: 1.936
C4-C5: 1.529
C5-C6: 1.537
C6-C7: 1.532
C7-C8: 1.535
C8-C9: 1.525
C9-S10: 1.891
S10=O11: 1.435
S10=O12: 1.433
S10-C13: 1.817
C13-C14: 1.512
C14-F15: 1.343
C14-F16: 1.335
C14-F17: 1.326
C9-C18: 1.517
C18-O19: 1.444
O19-C20: 1.443
C20-C21: 1.516
C21-N22: 1.351
C21=O23: 1.217
C9-C4: 1.565
C20-C4: 1.522

angle: value (degrees)
C1-P2-C3: 96.6
C1-P2-C4: 102.7
C3-P2-C4: 107.3
P2-C4-C5: 107.2
P2-C4-C9: 107.6
P2-C4-C20: 113.8
C5-C4-C9: 111.0
C5-C4-C20: 119.0
C9-C4-C20: 97.6
C4-C5-C6: 109.9
C5-C6-C7: 114.0
C6-C7-C8: 113.2
C7-C8-C9: 109.5
C8-C9-S10: 103.8

### CP(C)[C@]12CCCC[C@@]1(S(=O)(=O)CC(F)(F)F)CO[C@H]2C(N)=O

bond: length (Å)
C1-P2: 1.833
P2-C3: 1.837
P2-C4: 1.903
C4-C5: 1.545
C5-C6: 1.526
C6-C7: 1.539
C7-C8: 1.526
C8-C9: 1.532
C9-S10: 1.813
S10=O11: 1.434
S10=O12: 1.435
S10-C13: 1.804
C13-C14: 1.512
C14-F15: 1.334
C14-F16: 1.327
C14-F17: 1.342
C9-C18: 1.556
C18-O19: 1.413
O19-C20: 1.421
C20-C21: 1.517
C21-N22: 1.348
C21=O23: 1.219
C9-C4: 1.585
C20-C4: 1.549

angle: value (degrees)
C1-P2-C3: 97.3
C1-P2-C4: 105.2
C3-P2-C4: 104.1
P2-C4-C5: 106.0
P2-C4-C9: 113.8
P2-C4-C20: 116.0
C5-C4-C9: 108.6
C5-C4-C20: 111.8
C9-C4-C20: 100.5
C4-C5-C6: 115.6
C5-C6-C7: 112.2
C6-C7-C8: 112.0
C7-C8-C9: 111.7
C8-C9-S10: 108.3

### Cl[C@H](CC[C@H]1CO1)C1CC1

bond: length (Å)
Cl1-C2: 1.808
C2-C3: 1.521
C3-C4: 1.525
C4-C5: 1.500
C5-C6: 1.460
C6-O7: 1.430
C2-C8: 1.495
C8-C9: 1.496
C9-C10: 1.504
O7-C5: 1.435
C10-C8: 1.505

angle: value (degrees)
Cl1-C2-C3: 109.2
Cl1-C2-C8: 109.2
C3-C2-C8: 112.6
C2-C3-C4: 114.3
C3-C4-C5: 112.5
C4-C5-C6: 122.1
C4-C5-O7: 116.7
C6-C5-O7: 59.2
C5-C6-O7: 59.5
C6-O7-C5: 61.3
C2-C8-C9: 119.1
C2-C8-C10: 117.5
C9-C8-C10: 60.2
C8-C9-C10: 60.2

### CC[C@H]1N[C@@H]1COC

bond: length (Å)
C1-C2: 1.522
C2-C3: 1.501
C3-N4: 1.478
N4-C5: 1.469
C5-C6: 1.502
C6-O7: 1.409
O7-C8: 1.409
C5-C3: 1.473

angle: value (degrees)
C1-C2-C3: 111.6
C2-C3-N4: 115.4
C2-C3-C5: 121.8
N4-C3-C5: 59.7
C3-N4-C5: 60.0
N4-C5-C6: 119.5
N4-C5-C3: 60.3
C6-C5-C3: 121.6
C5-C6-O7: 109.5
C6-O7-C8: 111.6